Conformers (computed, gas phase, atoms numbered as in the SMILES, hydrogens last, ±0.1 kcal/mol)

CC[C@]1(C=O)CC[C@](Cl)([C@@H](C)CBr)[C@H](C(=O)C2CCC2)S1

conformer	shape	ΔE (kcal/mol)
1	C1-C2-C3-C4 70°; C2-C3-C4-O5 10°; C7-C8-C10-C11 50°; C8-C10-C12-Br13 160°; C8-C14-C15-O16 -28°; C2 on C3 axial; C4 on C3 equatorial; Cl9 on C8 axial; C10 on C8 equatorial; C15 on C14 axial	0.00
2	C1-C2-C3-C4 68°; C2-C3-C4-O5 -115°; C7-C8-C10-C11 51°; C8-C10-C12-Br13 161°; C8-C14-C15-O16 -28°; C2 on C3 axial; C4 on C3 equatorial; Cl9 on C8 axial; C10 on C8 equatorial; C15 on C14 axial	0.48
3	C1-C2-C3-C4 -70°; C2-C3-C4-O5 -10°; C7-C8-C10-C11 47°; C8-C10-C12-Br13 158°; C8-C14-C15-O16 -25°; C2 on C3 axial; C4 on C3 equatorial; Cl9 on C8 axial; C10 on C8 equatorial; C15 on C14 axial	1.22
4	C1-C2-C3-C4 -61°; C2-C3-C4-O5 -85°; C7-C8-C10-C11 56°; C8-C10-C12-Br13 87°; C8-C14-C15-O16 -13°	1.74
5	C1-C2-C3-C4 -177°; C2-C3-C4-O5 -146°; C7-C8-C10-C11 -66°; C8-C10-C12-Br13 -79°; C8-C14-C15-O16 -103°	2.09

CC[C@]1(C=O)Cc2cnccc2[C@H]1NC

conformer	shape	ΔE (kcal/mol)
1	C1-C2-C3-C4 61°; C2-C3-C4-O5 -121°; C12-C13-N14-C15 -68°	0.00
2	C1-C2-C3-C4 -177°; C2-C3-C4-O5 -121°; C12-C13-N14-C15 -68°	0.36
3	C1-C2-C3-C4 62°; C2-C3-C4-O5 -127°; C12-C13-N14-C15 -90°	1.28
4	C1-C2-C3-C4 -64°; C2-C3-C4-O5 141°; C12-C13-N14-C15 -84°; hydrogen bond N14-H···O5 2.27 Å	1.57

CC[C@]1(C=O)S[C@H](C(=O)O)[C@H](Cl)[C@@H]2[C@H]1[C@H](Br)S[C@@]2(Br)S(N)(=O)=O

conformer	shape	ΔE (kcal/mol)
1	C1-C2-C3-C4 179°; C2-C3-C4-O5 59°; S6-C7-C8-O9 -4°; C7-C8-O10-H31 178°; S17-C18-S20-N21 -174°	0.00
2	C1-C2-C3-C4 63°; C2-C3-C4-O5 53°; S6-C7-C8-O9 -5°; C7-C8-O10-H31 178°; S17-C18-S20-N21 -52°	0.08
3	C1-C2-C3-C4 -179°; C2-C3-C4-O5 62°; S6-C7-C8-O9 -4°; C7-C8-O10-H31 178°; S17-C18-S20-N21 -53°	0.13
4	C1-C2-C3-C4 -60°; C2-C3-C4-O5 96°; S6-C7-C8-O9 -4°; C7-C8-O10-H31 178°; S17-C18-S20-N21 -173°	0.66
5	C1-C2-C3-C4 179°; C2-C3-C4-O5 59°; S6-C7-C8-O9 170°; C7-C8-O10-H31 -179°; S17-C18-S20-N21 -53°	1.01

CC[C@]1(C=O)S[C@H](C(=O)O)[C@@H](Cl)[C@H]2[C@H]1[C@@H](Br)S[C@@]2(Br)S(N)(=O)=O

conformer	shape	ΔE (kcal/mol)
1	C1-C2-C3-C4 168°; C2-C3-C4-O5 126°; S6-C7-C8-O9 -71°; C7-C8-O10-H31 -179°; S17-C18-S20-N21 -53°; C2 on C3 equatorial; C4 on C3 axial; C8 on C7 equatorial; Cl12 on C11 equatorial; C18 on C13 equatorial; C15 on C14 equatorial	0.00
2	C1-C2-C3-C4 168°; C2-C3-C4-O5 127°; S6-C7-C8-O9 -72°; C7-C8-O10-H31 -179°; S17-C18-S20-N21 -53°; C2 on C3 equatorial; C4 on C3 axial; C8 on C7 equatorial; Cl12 on C11 equatorial; C18 on C13 equatorial; C15 on C14 equatorial	1.25
3	C1-C2-C3-C4 -40°; C2-C3-C4-O5 125°; S6-C7-C8-O9 -73°; C7-C8-O10-H31 -179°; S17-C18-S20-N21 -52°; C2 on C3 equatorial; C4 on C3 axial; C8 on C7 equatorial; Cl12 on C11 equatorial; C18 on C13 equatorial; C15 on C14 equatorial	1.84
4	C1-C2-C3-C4 60°; C2-C3-C4-O5 117°; S6-C7-C8-O9 -74°; C7-C8-O10-H31 -179°; S17-C18-S20-N21 -52°; C2 on C3 equatorial; C4 on C3 axial; C8 on C7 equatorial; Cl12 on C11 equatorial; C18 on C13 equatorial; C15 on C14 equatorial	2.44
5	C1-C2-C3-C4 167°; C2-C3-C4-O5 122°; S6-C7-C8-O9 -71°; C7-C8-O10-H31 -179°; S17-C18-S20-N21 61°; C2 on C3 equatorial; C4 on C3 axial; C8 on C7 equatorial; Cl12 on C11 equatorial; C18 on C13 equatorial; C15 on C14 equatorial	3.73